# Computed geometry and vibrations (gas phase, Å, at the energy minimum)

## COC(=O)C(=O)C(F)F, C4H4F2O3

13
COC(=O)C(=O)C(F)F
C -0.128 -0.025 -0.265
F 3.077 -0.623 1.509
H 2.658 0.365 -0.169
O -1.358 -0.432 -0.013
O 0.204 0.785 -1.094
O 0.760 -1.826 1.060
C 2.203 0.079 0.777
H -2.330 1.271 -0.693
C 0.913 -0.732 0.600
H -3.307 -0.211 -0.477
C -2.366 0.194 -0.825
F 1.873 1.205 1.461
H -2.201 -0.049 -1.871

Frequencies (harmonic, cm-1): 35, 66, 122, 149, 160, 218, 302, 324, 354, 489, 517, 591, 740, 830, 909, 957, 1088, 1130, 1185, 1201, 1224, 1354, 1378, 1422, 1483, 1499, 1505, 1783, 1819, 3072, 3123, 3158, 3196
Zero-point energy: 2.317 eV
Entropy at 298.15 K (vibrations below 60 cm^-1 counted as 60): 399.3 J/(mol K)
Rotational constants (GHz): 3.444, 0.995, 0.856

## COC(=O)C(=O)C1CC1, C6H8O3

17
COC(=O)C(=O)C1CC1
O 0.573 1.036 -1.237
H 3.834 0.390 1.821
H -1.643 -0.849 0.286
C -1.844 -0.456 -1.911
C 2.870 -0.086 1.952
C 0.064 0.302 -0.423
H -2.501 -1.302 -2.029
H -1.140 -0.279 -2.710
C 0.856 -0.169 0.808
H -3.323 0.706 -0.746
C -2.327 0.725 -1.157
O 2.086 0.324 0.824
H 2.970 -1.168 1.965
H -1.945 1.690 -1.452
H 2.398 0.241 2.875
O 0.388 -0.900 1.645
C -1.316 -0.204 -0.512

Frequencies (harmonic, cm-1): 25, 50, 145, 153, 162, 255, 271, 320, 358, 512, 529, 714, 802, 808, 840, 840, 895, 916, 992, 1058, 1097, 1105, 1123, 1139, 1185, 1218, 1221, 1222, 1326, 1432, 1464, 1481, 1498, 1502, 1506, 1765, 1781, 3068, 3151, 3154, 3156, 3188, 3234, 3248, 3261
Zero-point energy: 3.668 eV
Entropy at 298.15 K (vibrations below 60 cm^-1 counted as 60): 398.3 J/(mol K)
Rotational constants (GHz): 4.371, 0.931, 0.820

## COC(=O)C(=O)[C@H]1CO1, C5H6O4

15
COC(=O)C(=O)[C@H]1CO1
C 0.565 0.424 -0.178
C -1.611 -1.620 -0.854
H 2.415 -0.213 1.553
H 2.532 1.482 2.111
H -2.447 -2.231 -1.165
C -0.854 0.824 -0.579
C -1.897 -0.232 -0.462
C 2.338 0.832 1.266
H -0.635 -1.865 -1.248
O -1.626 -1.236 0.517
H -2.913 0.139 -0.500
O 0.993 1.131 0.858
O 1.201 -0.405 -0.778
H 3.027 1.037 0.452
O -1.089 1.933 -0.991

Frequencies (harmonic, cm-1): 42, 99, 118, 152, 180, 192, 291, 333, 363, 454, 561, 725, 805, 835, 876, 899, 946, 1030, 1099, 1172, 1173, 1184, 1200, 1232, 1256, 1359, 1402, 1480, 1498, 1506, 1520, 1772, 1792, 3072, 3127, 3158, 3174, 3192, 3236
Zero-point energy: 3.007 eV
Entropy at 298.15 K (vibrations below 60 cm^-1 counted as 60): 394.7 J/(mol K)
Rotational constants (GHz): 2.723, 1.255, 1.048